**Calculated deprotonation enthalpies of C=CCC(=O)OCCC (isolated molecules, 298.15 K, ±0.02 eV)**

{"ion_formed": "C=C[CH-]C(=O)OCCC", "atom": "C", "deprotonation_enthalpy_ev": 15.409}